# Calculated bonds broken and formed (gas phase, 298.15 K, bond dissociation enthalpies in kcal/mol, ±0.5 kcal/mol)

C1CNC2NCSC2C1 + chlorine (ClCl) → hydrogen chloride (Cl) + ClC1CNC2NCSC2C1; broken H-C in C1CNC2NCSC2C1 100.1, Cl-Cl in chlorine (ClCl) 57.8; formed H-Cl in hydrogen chloride (Cl) 103.0, C-Cl in ClC1CNC2NCSC2C1 87.0; ΔH 157.9 - 190.0 = -32.1 kcal/mol